**Computed tautomeric equilibria (gas phase, 298.15 K, ±2 kJ/mol)**

tautomer A: tautomer B; ΔH (A to B) (kJ/mol); ΔG (A to B) (kJ/mol); B at equilibrium (%)
CC(=O)OCOC(=O)CC1CCC1: C=C(O)OCOC(=O)CC1CCC1; 104.9; 109.2; <1
CC(=O)OCOC(=O)CC1CCC1: C=C(O)OCOC(O)=CC1CCC1; 211.6; 214.2; <1
CC(=O)OCOC(=O)CC1CCC1: CC(=O)OCOC(O)=CC1CCC1; 100.5; 103.3; <1